Calculated bonds broken and formed (gas phase, 298.15 K, bond dissociation enthalpies in kJ/mol, ±2 kJ/mol)

NCOC(=O)OCF + CCl → CCOC(=O)OCF + NCl
Broken: C-N in NCOC(=O)OCF 385.1, C-Cl in CCl 349.7
Formed: C-C in CCOC(=O)OCF 382.7, N-Cl in NCl 256.4
ΔH = 734.8 - 639.1 = 95.7 kJ/mol